Relaxed molecules: computed positions (Å); atoms in the order of the SMILES, hydrogens last

29
C11H11F5O2
O -3.274 -0.864 0.977
C -1.897 -0.779 0.626
C -1.756 0.498 -0.196
C -0.367 0.691 -0.733
C 0.078 -0.058 -1.823
C 1.369 0.087 -2.309
C 2.235 0.990 -1.700
C 3.615 1.185 -2.252
F 3.640 2.131 -3.202
F 4.482 1.565 -1.307
F 4.093 0.067 -2.808
C 1.809 1.748 -0.615
C 0.514 1.592 -0.136
C -1.045 -0.735 1.896
O -1.582 0.167 2.832
C -0.887 -2.103 2.533
F -0.177 -2.911 1.707
F -2.104 -2.702 2.715
H -3.432 -1.732 1.356
H -1.596 -1.639 0.022
H -2.043 1.342 0.432
H -2.474 0.435 -1.013
H -0.596 -0.758 -2.300
H 1.705 -0.499 -3.151
H 2.485 2.446 -0.146
H 0.182 2.177 0.712
H -0.036 -0.401 1.648
H -2.540 0.114 2.731
H -0.395 -2.059 3.502

SMILES: O[C@@H](Cc1ccc(C(F)(F)F)cc1)[C@@H](O)C(F)F


30
C12H12ClF3O2
C 2.269 -0.065 -0.957
C 1.682 1.266 -0.537
C 1.506 2.197 -1.719
C 1.152 3.616 -1.354
F 2.042 4.141 -0.501
F -0.052 3.727 -0.787
F 1.145 4.393 -2.445
O 0.368 1.056 0.015
C 0.324 0.662 1.300
O 1.293 0.535 2.002
C -1.095 0.355 1.714
C -1.479 -1.013 1.204
C -1.078 -2.156 1.894
C -1.392 -3.422 1.417
C -2.111 -3.541 0.235
Cl -2.513 -5.115 -0.361
C -2.515 -2.418 -0.473
C -2.194 -1.157 0.018
H 1.639 -0.533 -1.713
H 3.266 0.077 -1.370
H 2.344 -0.726 -0.098
H 2.304 1.728 0.229
H 2.439 2.247 -2.277
H 0.729 1.820 -2.384
H -1.758 1.113 1.302
H -1.133 0.387 2.800
H -0.515 -2.055 2.813
H -1.087 -4.309 1.953
H -3.075 -2.531 -1.389
H -2.503 -0.278 -0.531

SMILES: C[C@@H](CC(F)(F)F)OC(=O)Cc1ccc(Cl)cc1


21
C8H7F3O3
C -0.453 -4.278 2.413
C -0.378 -3.462 1.529
C -0.274 -2.404 0.527
C -0.035 -1.048 1.155
O 0.069 -0.994 2.487
C 0.077 0.106 0.459
C -0.027 0.155 -0.983
O -0.198 -0.810 -1.716
C 0.081 1.501 -1.679
O 0.267 2.557 -0.730
C 0.402 3.775 -1.265
F 0.548 4.646 -0.285
F 1.466 3.866 -2.071
F -0.660 4.136 -1.995
H -0.527 -5.027 3.162
H -1.176 -2.359 -0.081
H 0.530 -2.617 -0.176
H -0.042 -1.885 2.848
H 0.242 1.019 1.007
H -0.835 1.663 -2.245
H 0.924 1.460 -2.366

SMILES: C#CC/C(O)=C\C(=O)COC(F)(F)F